## Conformers, calculated (isolated molecules, atoms numbered as in the SMILES, hydrogens last, ±0.1 kcal/mol)

### CC(C)/C=C\[C@@H](C=O)C1CC1

conformer: shape, relative energy (kcal/mol)
- 1: C1-C2-C4-C5 -117°; C4-C5-C6-C7 75°; C5-C6-C7-O8 -115°; C5-C6-C9-C10 86°, 0.00
- 2: C1-C2-C4-C5 -120°; C4-C5-C6-C7 114°; C5-C6-C7-O8 113°; C5-C6-C9-C10 81°, 0.41
- 3: C1-C2-C4-C5 133°; C4-C5-C6-C7 146°; C5-C6-C7-O8 2°; C5-C6-C9-C10 -37°, 0.72
- 4: C1-C2-C4-C5 123°; C4-C5-C6-C7 -60°; C5-C6-C7-O8 123°; C5-C6-C9-C10 149°, 1.32
- 5: C1-C2-C4-C5 -131°; C4-C5-C6-C7 -43°; C5-C6-C7-O8 137°; C5-C6-C9-C10 -34°, 1.43

### CC(C)/C=C/[C@@H](C=O)[C@H]1CO1

- 1: C1-C2-C4-C5 -117°; C4-C5-C6-C7 114°; C5-C6-C7-O8 103°; C5-C6-C9-C10 89°, 0.00
- 2: C1-C2-C4-C5 119°; C4-C5-C6-C7 114°; C5-C6-C7-O8 -149°; C5-C6-C9-C10 -155°, 0.11
- 3: C1-C2-C4-C5 121°; C4-C5-C6-C7 135°; C5-C6-C7-O8 2°; C5-C6-C9-C10 97°, 0.18
- 4: C1-C2-C4-C5 121°; C4-C5-C6-C7 -27°; C5-C6-C7-O8 122°; C5-C6-C9-C10 -31°, 0.46
- 5: C1-C2-C4-C5 -123°; C4-C5-C6-C7 -96°; C5-C6-C7-O8 -131°; C5-C6-C9-C10 -157°, 0.49

### CC(C)/C=C\[C@@H](C=O)[C@@H]1CO1

- 1: C1-C2-C4-C5 -119°; C4-C5-C6-C7 99°; C5-C6-C7-O8 -119°; C5-C6-C9-C10 26°, 0.00
- 2: C1-C2-C4-C5 117°; C4-C5-C6-C7 111°; C5-C6-C7-O8 117°; C5-C6-C9-C10 149°, 0.03
- 3: C1-C2-C4-C5 115°; C4-C5-C6-C7 88°; C5-C6-C7-O8 131°; C5-C6-C9-C10 33°, 0.26
- 4: C1-C2-C4-C5 120°; C4-C5-C6-C7 149°; C5-C6-C7-O8 30°; C5-C6-C9-C10 -84°, 0.41
- 5: C1-C2-C4-C5 116°; C4-C5-C6-C7 -54°; C5-C6-C7-O8 133°; C5-C6-C9-C10 146°, 0.76

### CC(C)/C=C/[C@@H](C=O)CC(=O)O

- 1: C1-C2-C4-C5 -117°; C4-C5-C6-C7 112°; C5-C6-C7-O8 111°; C5-C6-C9-C10 174°; C6-C9-C10-O11 -15°, 0.00
- 2: C1-C2-C4-C5 -1°; C4-C5-C6-C7 117°; C5-C6-C7-O8 123°; C5-C6-C9-C10 74°; C6-C9-C10-O11 26°, 0.69
- 3: C1-C2-C4-C5 121°; C4-C5-C6-C7 -31°; C5-C6-C7-O8 116°; C5-C6-C9-C10 171°; C6-C9-C10-O11 -20°, 0.98
- 4: C1-C2-C4-C5 -2°; C4-C5-C6-C7 110°; C5-C6-C7-O8 143°; C5-C6-C9-C10 -65°; C6-C9-C10-O11 10°, 1.11
- 5: C1-C2-C4-C5 122°; C4-C5-C6-C7 106°; C5-C6-C7-O8 113°; C5-C6-C9-C10 -43°; C6-C9-C10-O11 112°; hydrogen bond O12-H···O8 1.83 Å, 2.33

### CC(C)/C=C\[C@@H](C=O)CO

- 1: C1-C2-C4-C5 -121°; C4-C5-C6-C7 87°; C5-C6-C7-O8 119°; C5-C6-C9-O10 -58°; C6-C9-O10-H24 -68°; hydrogen bond O10-H···O8 2.17 Å, 0.00
- 2: C1-C2-C4-C5 121°; C4-C5-C6-C7 -42°; C5-C6-C7-O8 137°; C5-C6-C9-O10 -70°; C6-C9-O10-H24 -72°; hydrogen bond O10-H···O8 2.24 Å, 1.16
- 3: C1-C2-C4-C5 123°; C4-C5-C6-C7 127°; C5-C6-C7-O8 119°; C5-C6-C9-O10 64°; C6-C9-O10-H24 -57°, 1.56
- 4: C1-C2-C4-C5 119°; C4-C5-C6-C7 -55°; C5-C6-C7-O8 135°; C5-C6-C9-O10 56°; C6-C9-O10-H24 -64°, 2.70
- 5: C1-C2-C4-C5 -64°; C4-C5-C6-C7 114°; C5-C6-C7-O8 120°; C5-C6-C9-O10 179°; C6-C9-O10-H24 68°; hydrogen bond O10-H···O8 2.18 Å, 2.79

### CC(C)/C=C/[C@@H](C=O)c1ccc([N+](=O)[O-])cc1

- 1: C1-C2-C4-C5 118°; C4-C5-C6-C7 -137°; C5-C6-C7-O8 2°; C5-C6-C9-C10 106°; C11-C12-N13-O14 180°, 0.00
- 2: C1-C2-C4-C5 121°; C4-C5-C6-C7 109°; C5-C6-C7-O8 113°; C5-C6-C9-C10 115°; C11-C12-N13-O14 -3°, 0.15
- 3: C1-C2-C4-C5 120°; C4-C5-C6-C7 19°; C5-C6-C7-O8 -117°; C5-C6-C9-C10 142°; C11-C12-N13-O14 0°, 0.16
- 4: C1-C2-C4-C5 -120°; C4-C5-C6-C7 120°; C5-C6-C7-O8 -126°; C5-C6-C9-C10 -170°; C11-C12-N13-O14 0°, 0.41
- 5: C1-C2-C4-C5 -121°; C4-C5-C6-C7 128°; C5-C6-C7-O8 11°; C5-C6-C9-C10 -71°; C11-C12-N13-O14 -1°, 0.41